Calculated reaction thermochemistry (isolated molecules, 298.15 K, machine-learned potential, ±0.03 eV):

{"reaction": "CN(C)N1CCC(C#N)C1 + O → CN(C)N1CCC(C(N)=O)C1", "type": "addition of water to the C≡N bond", "delta_h_ev": -0.840}
{"reaction": "CN(C)N1CCC(C#N)C1 + ClCl → CN(C)N1CCC(C#N)C1Cl + Cl", "type": "chlorination of a saturated carbon", "delta_h_ev": -1.491}
{"reaction": "CN(C)N1CCC(C#N)C1 + ClCl → CN(C)N1CCC(Cl)(C#N)C1 + Cl", "type": "chlorination of a saturated carbon", "delta_h_ev": -1.090}
{"reaction": "CN(C)N1CCC(C#N)C1 + C → C#N + CC1CCN(N(C)C)C1", "type": "exchange of groups with methane", "delta_h_ev": 0.410}
{"reaction": "c1ccc(Cc2csc(C3CC3)n2)cc1 + [H][H] → CC(C)c1nc(Cc2ccccc2)cs1", "type": "opening of the three-membered ring with hydrogen", "delta_h_ev": -1.601}
{"reaction": "c1ccc(Cc2csc(C3CC3)n2)cc1 + O[N+](=O)[O-] → O=[N+]([O-])c1sc(C2CC2)nc1Cc1ccccc1 + O", "type": "nitration of the aromatic ring with nitric acid", "delta_h_ev": -1.133}
{"reaction": "c1ccc(Cc2csc(C3CC3)n2)cc1 + ClCl → Clc1ccccc1Cc1csc(C2CC2)n1 + Cl", "type": "chlorination of the aromatic ring", "delta_h_ev": -1.313}
{"reaction": "c1ccc(Cc2csc(C3CC3)n2)cc1 + ClCl → Clc1ccc(Cc2csc(C3CC3)n2)cc1 + Cl", "type": "chlorination of the aromatic ring", "delta_h_ev": -1.284}
{"reaction": "O=C(C=CCO)C1CCC1 + C#N → N#CC(O)(C=CCO)C1CCC1", "type": "addition of hydrogen cyanide to the carbonyl group", "delta_h_ev": -0.410}
{"reaction": "O=C(C=CCO)C1CCC1 + NO → OCC=CC(=NO)C1CCC1 + O", "type": "oxime formation", "delta_h_ev": -0.497}
{"reaction": "O=C(C=CCO)C1CCC1 + O → OCC=CC(O)(O)C1CCC1", "type": "hydration of the carbonyl group", "delta_h_ev": -0.159}
{"reaction": "O=C(C=CCO)C1CCC1 + [H][H] → CCCCC(=O)C=CCO", "type": "opening of the four-membered ring with hydrogen", "delta_h_ev": -1.494}
{"reaction": "C=C(C)c1ncccc1C=O + O → C=C(C)c1ncccc1C(O)O", "type": "hydration of the carbonyl group", "delta_h_ev": -0.160}
{"reaction": "C=C(C)c1ncccc1C=O + C=CC=C → CC1(c2ncccc2C=O)CC=CCC1", "type": "Diels-Alder reaction with 1,3-butadiene", "delta_h_ev": -1.416}
{"reaction": "C=C(C)c1ncccc1C=O + Br → CC(CBr)c1ncccc1C=O", "type": "addition of hydrogen bromide to the C=C bond", "delta_h_ev": -0.655}
{"reaction": "C=C(C)c1ncccc1C=O + C → C=CC + Cc1ncccc1C=O", "type": "exchange of groups with methane", "delta_h_ev": 0.233}